Calculated forces (±0.009 eV/Å), one bond to hydrogen stretched or pressed. Atoms in the order of the SMILES, hydrogens last

molecule                     bond     relaxed length (Å)  length (Å)  force on H, away from its neighbour (eV/Å)  energy above the relaxed shape (eV)
N#CCCC[C@@H](Cl)Cc1ccccc1    C8–H22   1.08                1.00        3.68                                        0.15
O=C1OC[C@@H](O)[C@@H]1F      C4–H10   1.09                1.00        3.81                                        0.15
O=CN(CF)CCCO                 C4–H12   1.09                1.00        3.74                                        0.15
C/C(=C\C(C)(C)C)c1ccc(N)cc1  C10–H29  1.08                0.96        6.67                                        0.38